# Computed geometry of C#CC(=C)/C=C\Cc1ccccc1, C13H12 (isolated molecules, Å, at the energy minimum)

Rotational constants (GHz): 1.740, 0.426, 0.392

25
C13H12
H -0.386 3.296 3.331
C 1.571 0.138 -0.764
H -2.659 3.196 2.359
H 2.035 -0.113 1.283
C -0.072 -2.493 -1.147
C 0.702 -1.823 -2.153
H 0.805 -1.224 0.703
C 0.368 1.689 2.124
H 0.269 -3.311 -3.595
H -1.417 -0.025 -0.179
C -2.179 1.576 1.031
H 1.361 1.733 2.554
C -0.760 -3.080 -0.348
H -3.170 1.527 0.603
H 1.784 -0.104 -2.807
H 2.090 1.086 -0.863
C 0.766 -2.379 -3.379
C -0.617 2.570 2.564
C 0.092 0.747 1.137
C 1.159 -0.200 0.638
H -1.358 -3.584 0.371
H 1.322 -1.895 -4.170
C 1.380 -0.546 -1.903
C -1.893 2.515 2.019
C -1.193 0.702 0.592